# Tautomeric equilibria, calculated (gas phase, 298.15 K, machine-learned potential, ±0.3 kcal/mol)

tautomer A	tautomer B	ΔH (A to B) (kcal/mol)	ΔG (A to B) (kcal/mol)
CC(C)C=C(O)N(C)C	CC(C)CC(=O)N(C)C	-23.6	-24.5
Oc1nc[nH]n1	Oc1ncn[nH]1	-0.8	-0.8
Oc1nnc[nH]1	Oc1ncn[nH]1	-6.6	-6.5
O=c1[nH]cn[nH]1	Oc1ncn[nH]1	6.3	6.4
O=c1nc[nH][nH]1	Oc1ncn[nH]1	-9.7	-9.7
CC(O)=NC(F)Cl	CC(=O)NC(F)Cl	-11.3	-11.9
C=C(O)NC(F)Cl	CC(=O)NC(F)Cl	-23.5	-24.4
COC=C(O)CC(O)=S	COCC(=O)C=C(O)S	-9.9	-9.7
COCC(=O)CC(=O)S	COCC(=O)C=C(O)S	2.4	2.8
COC=C(O)CC(=O)S	COCC(=O)C=C(O)S	-4.5	-4.0
COCC(=O)CC(O)=S	COCC(=O)C=C(O)S	-2.2	-2.2